Geometry (calculated, isolated molecules, Å, at the energy minimum)

COCCCCC(F)(F)F, C6H11F3O

Rotational constants (GHz): 3.112, 0.457, 0.438

21
C6H11F3O
H 1.580 0.571 0.630
H 2.224 -1.677 -0.204
H 0.514 -2.088 -0.415
H -0.234 2.155 1.531
C 1.556 -1.519 -2.701
H 2.545 -1.961 -2.545
H 1.557 -0.961 -3.633
C 1.232 -1.257 -0.410
H 0.935 -0.726 1.626
C 0.854 -0.245 0.648
F -3.231 0.881 1.436
C -0.552 0.304 0.453
O 1.233 -0.619 -1.668
C -2.304 1.849 1.395
C -0.913 1.302 1.543
H 0.819 -2.326 -2.765
F -2.599 2.715 2.375
F -2.468 2.499 0.235
H -0.622 0.780 -0.523
H -0.856 0.844 2.531
H -1.268 -0.520 0.462

COCCCCC=O, C6H12O2

Rotational constants (GHz): 2.453, 1.880, 1.300

20
C6H12O2
H -1.780 -2.193 -0.476
H 0.774 2.951 0.993
H -0.423 1.259 -0.988
H -1.827 -0.364 1.166
H 2.354 -1.028 0.055
C 1.444 -1.010 -0.570
C 0.285 -1.819 -0.051
H 2.063 1.826 1.469
O 0.344 0.928 0.897
O 1.443 -0.415 -1.622
C 1.255 1.996 0.763
H -1.335 1.981 0.353
H 0.493 -2.853 -0.348
H -0.974 -1.176 -1.656
C -1.069 -1.373 -0.587
C -0.772 1.095 0.038
H -2.606 0.098 -0.337
H 0.312 -1.797 1.039
H 1.660 2.036 -0.252
C -1.641 -0.142 0.113

COCCCCCCO, C7H16O2

Rotational constants (GHz): 1.914, 1.158, 0.868

25
C7H16O2
C 0.890 -2.031 -0.854
C -0.321 2.546 -1.617
H -1.087 -2.809 -0.781
C 0.732 0.591 1.315
H -0.706 2.162 0.931
O 0.710 -1.114 -1.914
C -1.099 -1.122 0.534
C -0.355 -0.424 1.677
H 1.548 0.133 0.755
H 1.250 -2.952 -1.311
H -0.162 -3.054 0.694
H 0.086 -1.186 2.326
H 0.976 2.614 0.608
H 0.518 -0.245 -1.540
H 0.399 3.367 -1.547
H -0.379 2.205 -2.646
H -1.355 -0.402 -0.243
H -1.302 2.908 -1.298
H 1.169 0.961 2.245
H -2.048 -1.484 0.935
H 1.675 -1.690 -0.171
C -0.392 -2.325 -0.091
C 0.250 1.797 0.534
O 0.094 1.450 -0.831
H -1.090 0.103 2.292

COCCCCF, C5H11FO

Rotational constants (GHz): 9.034, 0.940, 0.894

18
C5H11FO
C -0.141 0.834 -0.425
H -2.712 0.696 -1.416
H -0.164 1.908 -0.236
H 3.292 -1.191 -0.145
H -3.524 0.260 0.104
C 1.151 0.274 0.123
O 1.223 -1.100 -0.193
F -2.742 2.105 0.011
H 2.475 -1.601 1.379
H -1.343 0.281 1.277
H -0.153 0.694 -1.509
C -1.367 0.176 0.190
H 2.011 0.800 -0.308
H 2.407 -2.726 0.004
H -1.361 -0.893 -0.030
H 1.193 0.407 1.212
C -2.657 0.756 -0.328
C 2.412 -1.678 0.289